# Conformers (computed, gas phase, atoms numbered as in the SMILES, hydrogens last, machine-learned potential, ±0.004 eV)

## CCc1[nH]ncc1C(=O)O

conformer: shape | ΔE (eV)
1: C1-C2-C3-N4 -102°; C6-C7-C8-O9 178°; C7-C8-O10-H18 180° | 0.000
2: C1-C2-C3-N4 -97°; C6-C7-C8-O9 -1°; C7-C8-O10-H18 180° | 0.047
3: C1-C2-C3-N4 0°; C6-C7-C8-O9 0°; C7-C8-O10-H18 180° | 0.063
4: C1-C2-C3-N4 -101°; C6-C7-C8-O9 177°; C7-C8-O10-H18 -1° | 0.230

## CC(C)C(=O)/C=C/CO

1: C1-C2-C4-O5 16°; C2-C4-C6-C7 178°; C6-C7-C8-O9 -5°; C7-C8-O9-H21 -66° | 0.000
2: C1-C2-C4-O5 -108°; C2-C4-C6-C7 -177°; C6-C7-C8-O9 0°; C7-C8-O9-H21 180° | 0.000
3: C1-C2-C4-O5 23°; C2-C4-C6-C7 4°; C6-C7-C8-O9 -4°; C7-C8-O9-H21 -63° | 0.025
4: C1-C2-C4-O5 -16°; C2-C4-C6-C7 178°; C6-C7-C8-O9 126°; C7-C8-O9-H21 -58° | 0.033
5: C1-C2-C4-O5 -25°; C2-C4-C6-C7 -3°; C6-C7-C8-O9 1°; C7-C8-O9-H21 -179° | 0.044

## CC(C)C(=O)/C=C\CO

1: C1-C2-C4-O5 -110°; C2-C4-C6-C7 -159°; C6-C7-C8-O9 -71°; C7-C8-O9-H21 70°; hydrogen bond O9-H···O5 1.96 Å | 0.000
2: C1-C2-C4-O5 -113°; C2-C4-C6-C7 160°; C6-C7-C8-O9 71°; C7-C8-O9-H21 -70°; hydrogen bond O9-H···O5 1.96 Å | 0.041
3: C1-C2-C4-O5 -16°; C2-C4-C6-C7 175°; C6-C7-C8-O9 -176°; C7-C8-O9-H21 180° | 0.053